Conformers, computed (isolated molecules, atoms numbered as in the SMILES, hydrogens last, from a machine-learned potential, ±0.4 kJ/mol)

**C=C(C(C)=O)c1cocc1OC[C@@H](Cn1cnnn1)OC(F)(F)F**

conformer: shape | energy above the lowest (kJ/mol)
- 1: C1-C2-C3-C4 133°; C1-C2-C6-C7 -36°; C9-C10-O11-C12 20°; C10-O11-C12-C13 177°; O11-C12-C13-C14 -43° | 0.00
- 2: C1-C2-C3-C4 17°; C1-C2-C6-C7 51°; C9-C10-O11-C12 14°; C10-O11-C12-C13 76°; O11-C12-C13-C14 61° | 2.08
- 3: C1-C2-C3-C4 -2°; C1-C2-C6-C7 53°; C9-C10-O11-C12 73°; C10-O11-C12-C13 173°; O11-C12-C13-C14 -55° | 5.54
- 4: C1-C2-C3-C4 145°; C1-C2-C6-C7 -49°; C9-C10-O11-C12 0°; C10-O11-C12-C13 -178°; O11-C12-C13-C14 59° | 7.86
- 5: C1-C2-C3-C4 15°; C1-C2-C6-C7 152°; C9-C10-O11-C12 6°; C10-O11-C12-C13 168°; O11-C12-C13-C14 -71° | 15.46

**C=C(C(C)=O)c1nccs1**

- 1: C1-C2-C3-C4 -3°; C1-C2-C6-N7 3° | 0.00
- 2: C1-C2-C3-C4 157°; C1-C2-C6-N7 146° | 9.49
- 3: C1-C2-C3-C4 154°; C1-C2-C6-N7 -34° | 18.74